## Enthalpies of isomers of C16H27BN2O5, calculated (isolated molecules, 298.15 K, ±0.015 eV)

isomer	ΔH relative to the lowest isomer listed (eV)
CC(=O)N[C@H]1[C@H]2[C@H](C=O)CCCO[C@H]2N[C@@H]2CCCC[C@]21B(O)O	0.000
CC(=O)N[C@H]1[C@H]2[C@@H](N[C@@H]3CCCC[C@@]31B(O)O)OCCC[C@H]2C=O	0.269
CC(=O)N[C@H]1[C@H]2[C@@H](C=O)CCCO[C@@H]2N[C@@H]2CCCC[C@]21B(O)O	0.539
CC(=O)N[C@H]1[C@H]2[C@H](C=O)CCCO[C@H]2N[C@H]2CCCC[C@]12B(O)O	0.545